Calculated electron affinities of radicals (gas phase, 298.15 K, from a machine-learned potential, ±3 kJ/mol)

radical,anion,electron affinity (kJ/mol)
[NH]c1cc2cccc(Cc3ccccc3)c2[nH]1,[NH-]c1cc2cccc(Cc3ccccc3)c2[nH]1,161
NC1=Cc2cccc(Cc3ccccc3)c2[N]1,Nc1cc2cccc(Cc3ccccc3)c2[n-]1,222